Conformers, calculated (gas phase, atoms numbered as in the SMILES, hydrogens last, from a machine-learned potential, ±0.004 eV):

**CC(=O)Nc1ccncc1C1CC1**

| conformer | shape | ΔE (eV) |
| --- | --- | --- |
| 1 | C1-C2-N4-C5 -179°; C2-N4-C5-C6 -3°; C9-C10-C11-C12 -110° | 0.000 |
| 2 | C1-C2-N4-C5 2°; C2-N4-C5-C6 31°; C9-C10-C11-C12 35° | 0.129 |
| 3 | C1-C2-N4-C5 175°; C2-N4-C5-C6 -127°; C9-C10-C11-C12 -45° | 0.157 |
| 4 | C1-C2-N4-C5 171°; C2-N4-C5-C6 -119°; C9-C10-C11-C12 -27° | 0.209 |
| 5 | C1-C2-N4-C5 9°; C2-N4-C5-C6 -130°; C9-C10-C11-C12 -127° | 0.247 |

**CC(=O)Nc1ccncc1C=O**

| conformer | shape | ΔE (eV) |
| --- | --- | --- |
| 1 | C1-C2-N4-C5 178°; C2-N4-C5-C6 0°; C9-C10-C11-O12 180°; hydrogen bond N4-H···O12 1.87 Å | 0.000 |
| 2 | C1-C2-N4-C5 -1°; C2-N4-C5-C6 1°; C9-C10-C11-O12 180°; hydrogen bond N4-H···O12 1.87 Å | 0.271 |